Geometry, computed (isolated molecules, Å, at the energy minimum):

**C=C[C@@H](Br)N/C=C\N(C)C, C7H13BrN2**

Rotational constants (GHz): 1.409, 0.447, 0.370

23
C=C[C@@H](Br)N/C=C\N(C)C
C 1.174 2.701 3.059
C 1.142 1.526 2.435
C 1.452 1.370 0.993
Br 3.289 0.439 0.911
N 0.471 0.661 0.299
C 0.575 0.506 -1.081
C -0.060 -0.474 -1.730
N -0.868 -1.403 -1.021
C -2.232 -0.911 -0.844
C -0.863 -2.710 -1.656
H 0.934 2.781 4.109
H 1.447 3.608 2.537
H 0.880 0.619 2.965
H 1.681 2.310 0.504
H 0.128 -0.178 0.751
H 1.171 1.240 -1.602
H 0.020 -0.562 -2.810
H -2.788 -1.613 -0.224
H -2.209 0.055 -0.346
H -2.759 -0.798 -1.801
H -1.291 -2.679 -2.669
H 0.157 -3.080 -1.721
H -1.449 -3.405 -1.058

**N#Cc1ccc(C(N)=O)c(CN)c1, C9H9N3O**

Rotational constants (GHz): 1.424, 0.535, 0.404

22
N#Cc1ccc(C(N)=O)c(CN)c1
N -4.254 -2.429 -0.373
C -3.295 -1.791 -0.483
C -2.104 -1.000 -0.608
C -2.009 -0.020 -1.595
C -0.844 0.722 -1.695
C 0.219 0.527 -0.812
C 1.412 1.418 -1.060
N 2.124 1.799 0.022
O 1.676 1.782 -2.193
C 0.130 -0.466 0.178
C 1.228 -0.779 1.164
N 1.225 0.208 2.255
C -1.036 -1.223 0.258
H -2.832 0.146 -2.274
H -0.728 1.467 -2.468
H 2.873 2.448 -0.138
H 1.834 1.560 0.964
H 2.200 -0.731 0.675
H 1.084 -1.802 1.519
H 0.316 0.226 2.699
H 1.897 -0.055 2.964
H -1.114 -2.006 1.000

**N#CC[C@@](N)(O)c1nncs1, C5H6N4OS**

Rotational constants (GHz): 2.307, 0.602, 0.560

17
N#CC[C@@](N)(O)c1nncs1
N -3.506 1.477 0.869
C -2.361 1.332 0.803
C -0.924 1.080 0.732
C -0.612 -0.044 -0.278
N -1.319 -1.229 0.103
O -0.955 0.378 -1.579
C 0.873 -0.314 -0.221
N 1.706 0.341 -0.971
N 3.011 -0.003 -0.743
C 3.106 -0.909 0.185
S 1.610 -1.428 0.854
H -0.410 1.985 0.416
H -0.569 0.802 1.724
H -1.212 -1.930 -0.620
H -2.310 -1.031 0.187
H -0.180 0.808 -1.964
H 4.053 -1.313 0.503

**C=CCc1ccc(OC(C)=O)s1, C9H10O2S**

Rotational constants (GHz): 2.477, 0.381, 0.338

22
C=CCc1ccc(OC(C)=O)s1
C -3.740 1.963 1.179
C -3.359 0.822 0.606
C -2.684 0.745 -0.732
C -1.312 0.143 -0.657
C -0.804 -0.900 -1.370
C 0.560 -1.203 -1.075
C 1.044 -0.358 -0.123
O 2.261 -0.256 0.507
C 3.342 -0.958 0.064
C 4.530 -0.633 0.916
O 3.321 -1.716 -0.863
S -0.125 0.788 0.420
H -3.587 2.914 0.686
H -4.212 1.975 2.150
H -3.511 -0.119 1.122
H -2.637 1.745 -1.167
H -3.270 0.123 -1.412
H -1.386 -1.442 -2.101
H 1.134 -1.985 -1.537
H 4.331 -0.928 1.945
H 4.708 0.440 0.906
H 5.395 -1.162 0.536